**Computed bonds broken and formed (isolated molecules, 298.15 K, bond dissociation enthalpies in kJ/mol, ±2 kJ/mol)**

Clc1cnncn1 + chlorine (ClCl) → Clc1cnnc(Cl)n1 + hydrogen chloride (Cl): ΔH -115.8 kJ/mol
  broken: C-H in Clc1cnncn1 463.8, Cl-Cl in chlorine (ClCl) 242.0
  formed: C-Cl in Clc1cnnc(Cl)n1 390.5, H-Cl in hydrogen chloride (Cl) 431.1